**Conformers, calculated (isolated molecules, atoms numbered as in the SMILES, hydrogens last, ±0.4 kJ/mol)**

N#Cc1cc(/C=N\O)c[nH]1:

| conformer | shape | relative energy (kJ/mol) |
| --- | --- | --- |
| 1 | C4-C5-C6-N7 179°; C6-N7-O8-H13 -179° | 0.0 |
| 2 | C4-C5-C6-N7 0°; C6-N7-O8-H13 180° | 4.1 |

15
N#Cc1cc(/C=N\O)c[nH]1 conformer 1, 0.0 kJ/mol
N 3.284 -1.810 -2.312
C 2.427 -1.323 -1.702
C 1.389 -0.714 -0.954
C 0.111 -1.142 -0.686
C -0.512 -0.146 0.115
C -1.875 -0.257 0.599
N -2.556 0.546 1.328
O -1.815 1.685 1.674
C 0.423 0.861 0.304
N 1.560 0.506 -0.344
H -0.324 -2.066 -1.026
H -2.428 -1.144 0.319
H -2.440 2.173 2.214
H 0.349 1.783 0.847
H 2.405 1.047 -0.377

15
N#Cc1cc(/C=N\O)c[nH]1 conformer 2, 4.1 kJ/mol
N -3.859 -0.786 1.348
C -2.741 -0.676 1.066
C -1.366 -0.559 0.740
C -0.731 0.272 -0.153
C 0.659 -0.025 -0.080
C 1.798 0.537 -0.783
N 1.848 1.459 -1.671
O 0.578 1.964 -1.974
C 0.805 -1.032 0.862
N -0.418 -1.347 1.350
H -1.204 1.003 -0.780
H 2.774 0.136 -0.541
H 0.780 2.629 -2.635
H 1.693 -1.532 1.206
H -0.615 -2.044 2.044

N#Cc1cc(/C=N/O)cc2cccc(/C=N\O)c12:

| conformer | shape | relative energy (kJ/mol) |
| --- | --- | --- |
| 1 | C4-C5-C6-N7 1°; C6-N7-O8-H21 -180°; C13-C14-C15-N16 -54°; C15-N16-O17-H27 -175° | 0.0 |
| 2 | C4-C5-C6-N7 180°; C6-N7-O8-H21 180°; C13-C14-C15-N16 54°; C15-N16-O17-H27 176° | 3.6 |

N#Cc1cc(/C=N\O)cc2cccc(/C=N/O)c12:

| conformer | shape | relative energy (kJ/mol) |
| --- | --- | --- |
| 1 | C4-C5-C6-N7 -178°; C6-N7-O8-H21 180°; C13-C14-C15-N16 38°; C15-N16-O17-H27 -177° | 0.0 |
| 2 | C4-C5-C6-N7 3°; C6-N7-O8-H21 180°; C13-C14-C15-N16 -39°; C15-N16-O17-H27 176° | 0.7 |